Computed isomers (gas phase, 298.15 K)

C12H20O2Si (±1 kJ/mol):

isomer: relative enthalpy (kJ/mol)
C[Si](C)(C)[C@@H](O)[C@@H](O)Cc1ccccc1: 0
C[Si](C)(C)[C@@H](O)[C@H](O)Cc1ccccc1: 0

C12H18N2O (±3 kJ/mol):

NC[C@@H]1CN(Cc2ccccc2)CCO1: 0
CN(C)N1CCO[C@@H](c2ccccc2)C1: 118

C8H15NO2Si (±0.9 kJ/mol):

C[Si](C)(C)CC(=O)/N=C/[C@@H]1CO1: 0
C[Si](C)(C)CC(=O)/N=C\[C@@H]1CO1: 10

C6H8BNO3 (±0.9 kJ/mol):

C=C[C@@H](O/C=C\C#N)B(O)O: 0
C=C[C@@H](O/C=C/C#N)B(O)O: 4

C16H24N4O2 (±4 kJ/mol):

O=C(Nc1cc[nH]c1)N[C@@H]1CNCC[C@H]2C[C@@H]3OCC[C@@H]3[C@H]21: 0
O=C(Oc1cnccn1)[C@@H]1CC[C@H]2CCCNCN[C@@H]2CC1: 65
O=C(N[C@@H]1CC[C@@H](CCc2ccnnc2)C1)N1C[C@@H]1CCO: 128
CCO[C@@H]1Cc2[nH]nnc2[C@H]1CNC(=O)[C@@H]1C[C@H]2CCC[C@H]21: 150
CC(=O)[C@@H]1CC[C@@H]2N[C@@H](N(C)C)C[C@@H]2[C@H]1Oc1ccnnc1: 171
NC[C@@H](C[C@@H]1C[C@H](CO)CCCN1)c1ccc2nnoc2c1: 181

C15H18N2O (±1.2 kJ/mol):

O[C@@H](c1nccc2ccccc12)[C@H]1CCCCN1: 0
O[C@@H](c1nccc2ccccc12)[C@@H]1CCCCN1: 0